**Bonds broken and formed, calculated (isolated molecules, 298.15 K, bond dissociation enthalpies in kJ/mol, from a machine-learned potential, ±2 kJ/mol)**

CC(C)c1ccc(CN)s1 + CCl (chloromethane) → CC(C)(C)c1ccc(CN)s1 + Cl (hydrogen chloride); broken C-H in CC(C)c1ccc(CN)s1 345.4, C-Cl in CCl (chloromethane) 349.7; formed C-C in CC(C)(C)c1ccc(CN)s1 304.3, H-Cl in Cl (hydrogen chloride) 431.1; ΔH 695.1 - 735.4 = -40.3 kJ/mol